# Enthalpies of isomers, computed (gas phase, 298.15 K)

## C13H22N2O4S (±0.3 kcal/mol)

| isomer | enthalpy above the lowest of these (kcal/mol) |
| --- | --- |
| O=C(O)[C@@H]1NC[C@@H](C[C@H]2CCCC[C@@H]([N+](=O)[O-])C2)CS1 | 0.0 |
| O=C(O)[C@@H]1NC[C@@H](C[C@@H]2CCCC[C@@H]([N+](=O)[O-])C2)CS1 | 1.9 |
| O=C(O)[C@@H]1NC[C@@H](C[C@@H]2CCCC[C@H]([N+](=O)[O-])C2)CS1 | 2.2 |
| O=C(O)[C@@H]1NC[C@H](C[C@@H]2CCCC[C@H]([N+](=O)[O-])C2)CS1 | 2.4 |

## C10H10BrNO (±0.6 kcal/mol)

| isomer | enthalpy above the lowest of these (kcal/mol) |
| --- | --- |
| NC(=O)c1ccc(Br)c(C2CC2)c1 | 0.0 |
| CN(C)c1cc2ccc(Br)cc2o1 | 8.5 |

## C7H14OS (±0.4 kcal/mol)

| isomer | enthalpy above the lowest of these (kcal/mol) |
| --- | --- |
| CSC(C)(C)CC(C)=O | 0.0 |
| CSCC(C)(C)C(C)=O | 0.2 |
| CS[C@@H]1O[C@H]1C(C)(C)C | 24.2 |
| C=C[C@@H](C(C)C)[S@@](C)=O | 28.9 |

## C14H25N (±0.7 kcal/mol)

| isomer | enthalpy above the lowest of these (kcal/mol) |
| --- | --- |
| C1CC[C@@H]2CCCN[C@H]3CCC[C@@]23CC1 | 0.0 |
| C1CCC[C@@]23CCNC[C@@H]2CC[C@@H]3CC1 | 0.3 |